## Calculated vibrations (isolated molecules, harmonic)

### O=S(=O)(Nc1nsnc1B(O)O)[C@H]1CC[C@H]2SCCC[C@@H]21, C10H16BN3O4S3

Frequencies (harmonic, cm-1): 17, 22, 26, 54, 70, 94, 104, 111, 156, 156, 166, 198, 225, 262, 273, 299, 311, 325, 341, 348, 358, 403, 418, 461, 483, 506, 525, 550, 558, 565, 573, 599, 612, 621, 651, 683, 688, 723, 771, 810, 820, 846, 850, 866, 885, 894, 904, 930, 949, 962, 995, 1022, 1030, 1039, 1049, 1076, 1084, 1099, 1131, 1132, 1144, 1188, 1189, 1208, 1230, 1242, 1273, 1279, 1281, 1311, 1317, 1323, 1336, 1344, 1350, 1355, 1372, 1383, 1395, 1408, 1426, 1465, 1470, 1485, 1490, 1501, 1506, 1511, 1555, 2996, 3011, 3027, 3034, 3036, 3058, 3070, 3082, 3088, 3100, 3108, 3116, 3129, 3544, 3837, 3854
Zero-point energy: 748 kJ/mol
Entropy at 298.15 K (vibrations below 60 cm^-1 counted as 60): 610.0 J/(mol K)
Rotational constants (GHz): 0.568, 0.120, 0.111

### O=S(=O)(Nc1occ2ccccc12)c1ccco1, C12H9NO4S

Frequencies (harmonic, cm-1): 18, 33, 48, 72, 100, 164, 174, 207, 216, 291, 334, 350, 370, 430, 436, 465, 504, 537, 550, 557, 600, 604, 634, 644, 670, 701, 750, 754, 764, 768, 793, 846, 852, 885, 899, 900, 911, 936, 972, 991, 996, 1026, 1071, 1094, 1140, 1160, 1164, 1173, 1199, 1212, 1234, 1259, 1278, 1288, 1386, 1407, 1411, 1430, 1458, 1483, 1510, 1515, 1585, 1603, 1619, 1701, 3184, 3195, 3206, 3217, 3266, 3280, 3287, 3294, 3570
Zero-point energy: 512 kJ/mol
Entropy at 298.15 K (vibrations below 60 cm^-1 counted as 60): 505.4 J/(mol K)
Rotational constants (GHz): 0.706, 0.308, 0.260